Relaxed molecules, calculated positions (bohr). Atoms in the order of the SMILES, hydrogens last

O=C1C[C@H](S)N1

Bonds of each atom but hydrogen, with their lengths:
O1: C2 2.267
C2: O1 2.267, C3 2.903, N6 2.596
C3: C2 2.903, C4 2.929, H7 2.053, H8 2.052
C4: C3 2.929, S5 3.409, N6 2.750, H9 2.057
S5: C4 3.409, H10 2.531
N6: C2 2.596, C4 2.750, H11 1.901

Double bond: O1=C2

C4 [C@H]: H9, S5, N6 anticlockwise seen from C3

atom x y z
O1 -1.686 -3.134 -3.139
C2 -0.975 -1.786 -1.461
C3 -1.839 0.720 -0.278
C4 0.477 0.426 1.490
S5 2.914 2.807 1.380
N6 1.009 -1.947 0.206
H7 -1.753 2.333 -1.545
H8 -3.669 0.627 0.646
H9 0.021 0.210 3.484
H10 3.046 2.913 -1.145
H11 2.454 -3.172 0.361

N#C/C=C/CC#N

Bonds of each atom but hydrogen, with their lengths:
N1: C2 2.189
C2: N1 2.189, C3 2.702
C3: C2 2.702, C4 2.524, H8 2.043
C4: C3 2.524, C5 2.834, H9 2.044
C5: C4 2.834, C6 2.762, H10 2.061, H11 2.062
C6: C5 2.762, N7 2.183
N7: C6 2.183

Double bond: C3=C4
Triple bonds: N1#C2, C6#N7

C3=C4 E: C2 and C5 on opposite sides

atom x y z
N1 -5.302 4.259 0.363
C2 -3.577 2.977 -0.052
C3 -1.447 1.403 -0.587
C4 -0.431 -0.067 1.195
C5 1.799 -1.769 0.792
C6 2.787 -1.669 -1.785
N7 3.515 -1.538 -3.839
H8 -0.707 1.457 -2.491
H9 -1.225 -0.074 3.079
H10 1.276 -3.715 1.223
H11 3.312 -1.263 2.099

Cc1ccc([C@H]2C(=O)N[C@@H]2CC(=O)O)cc1

Bonds of each atom but hydrogen, with their lengths:
C1: C2 2.839, H17 2.061, H18 2.057, H19 2.056
C2: C1 2.839, C3 2.639, C16 2.630
C3: C2 2.639, C4 2.621, H20 2.045
C4: C3 2.621, C5 2.638, H21 2.048
C5: C4 2.638, C6 2.825, C15 2.629
C6: C5 2.825, C7 2.929, C10 2.943, H22 2.060
C7: C6 2.929, O8 2.269, N9 2.584
O8: C7 2.269
N9: C7 2.584, C10 2.760, H23 1.901
C10: C6 2.943, N9 2.760, C11 2.856, H24 2.060
C11: C10 2.856, C12 2.841, H25 2.061, H26 2.064
C12: C11 2.841, O13 2.277, O14 2.541
O13: C12 2.277
O14: C12 2.541, H27 1.826
C15: C5 2.629, C16 2.631, H28 2.046
C16: C2 2.630, C15 2.631, H29 2.045

Double bonds: C7=O8, C12=O13
Aromatic bonds: C2:C3, C2:C16, C3:C4, C4:C5, C5:C15, C15:C16

atom x y z
C1 -0.634 3.692 -8.312
C2 -0.283 2.992 -5.583
C3 -2.352 2.361 -4.071
C4 -2.033 1.666 -1.564
C5 0.373 1.576 -0.487
C6 0.721 0.786 2.203
C7 -1.197 1.815 4.163
O8 -1.882 3.873 4.828
N9 -1.864 -0.582 4.861
C10 -0.285 -1.864 2.995
C11 1.625 -3.684 4.088
C12 0.354 -5.887 5.354
O13 -1.887 -6.084 5.705
O14 2.026 -7.651 6.094
C15 2.437 2.222 -1.982
C16 2.112 2.919 -4.498
H17 -0.558 2.018 -9.512
H18 -2.457 4.595 -8.616
H19 0.839 4.980 -8.943
H20 -4.235 2.439 -4.866
H21 -3.674 1.224 -0.422
H22 2.661 1.101 2.821
H23 -3.236 -1.257 5.991
H24 -1.384 -2.763 1.502
H25 2.888 -4.401 2.625
H26 2.800 -2.741 5.499
H27 1.066 -8.967 6.919
H28 4.316 2.195 -1.174
H29 3.743 3.429 -5.622

OCc1ncccc1-c1ccc(F)cc1

Bonds of each atom but hydrogen, with their lengths:
O1: C2 2.651, H16 1.828
C2: O1 2.651, C3 2.861, H17 2.070, H18 2.062
C3: C2 2.861, N4 2.517, C8 2.653
N4: C3 2.517, C5 2.524
C5: N4 2.524, C6 2.616, H19 2.045
C6: C5 2.616, C7 2.624, H20 2.041
C7: C6 2.624, C8 2.629, H21 2.045
C8: C3 2.653, C7 2.629, C9 2.799
C9: C8 2.799, C10 2.639, C15 2.639
C10: C9 2.639, C11 2.625, H22 2.045
C11: C10 2.625, C12 2.611, H23 2.041
C12: C11 2.611, F13 2.535, C14 2.614
F13: C12 2.535
C14: C12 2.614, C15 2.625, H24 2.040
C15: C9 2.639, C14 2.625, H25 2.042

Aromatic bonds: C3:N4, C3:C8, N4:C5, C5:C6, C6:C7, C7:C8, C9:C10, C9:C15, C10:C11, C11:C12, C12:C14, C14:C15

atom x y z
O1 6.398 2.002 1.350
C2 3.930 1.851 0.394
C3 2.979 -0.847 0.346
N4 4.766 -2.592 0.657
C5 4.106 -5.028 0.690
C6 1.628 -5.828 0.441
C7 -0.236 -4.008 0.125
C8 0.415 -1.462 0.051
C9 -1.569 0.487 -0.263
C10 -3.627 0.547 1.388
C11 -5.532 2.333 1.116
C12 -5.355 4.054 -0.840
F13 -7.185 5.786 -1.117
C14 -3.358 4.048 -2.526
C15 -1.466 2.254 -2.221
H16 7.030 0.287 1.323
H17 3.867 2.629 -1.523
H18 2.672 3.001 1.555
H19 5.628 -6.371 0.937
H20 1.174 -7.817 0.486
H21 -2.197 -4.548 -0.087
H22 -3.724 -0.805 2.919
H23 -7.125 2.408 2.390
H24 -3.305 5.413 -4.041
H25 0.086 2.205 -3.547

CC#CCCOC=O

Bonds of each atom but hydrogen, with their lengths:
C1: C2 2.759, H9 2.056, H10 2.057, H11 2.057
C2: C1 2.759, C3 2.280
C3: C2 2.280, C4 2.761
C4: C3 2.761, C5 2.874, H12 2.059, H13 2.060
C5: C4 2.874, O6 2.718, H14 2.051, H15 2.054
O6: C5 2.718, C7 2.527
C7: O6 2.527, O8 2.267, H16 2.065
O8: C7 2.267

Double bond: C7=O8
Triple bond: C2#C3

atom x y z
C1 -1.208 -3.645 5.555
C2 -1.122 -1.901 3.419
C3 -1.084 -0.454 1.658
C4 -0.950 1.278 -0.488
C5 1.725 1.374 -1.535
O6 1.921 3.246 -3.496
C7 1.140 2.515 -5.785
O8 0.311 0.473 -6.315
H9 -2.051 -5.436 5.001
H10 -2.325 -2.854 7.090
H11 0.685 -4.018 6.268
H12 -2.238 0.663 -1.972
H13 -1.513 3.172 0.095
H14 3.055 1.974 -0.093
H15 2.278 -0.459 -2.280
H16 1.378 4.073 -7.119

CO/C(C[N+](=O)[O-])=N\CCCO

Bonds of each atom but hydrogen, with their lengths:
C1: O2 2.695, H13 2.058, H14 2.047, H15 2.056
O2: C1 2.695, C3 2.550
C3: O2 2.550, C4 2.832, N8 2.392
C4: C3 2.832, N5 2.839, H16 2.050, H17 2.051
N5: C4 2.839, O6 2.302, O7 2.303
O6: N5 2.302
O7: N5 2.303
N8: C3 2.392, C9 2.764
C9: N8 2.764, C10 2.874, H18 2.064, H19 2.066
C10: C9 2.874, C11 2.874, H20 2.063, H21 2.064
C11: C10 2.874, O12 2.675, H22 2.073, H23 2.058
O12: C11 2.675, H24 1.823

Double bonds: C3=N8, N5=O6

C3=N8 Z: O2 and C9 on the same side

atom x y z
C1 -2.689 1.106 -5.160
O2 -1.568 -0.275 -3.135
C3 -1.049 0.897 -0.931
C4 -1.661 3.643 -0.605
N5 0.033 5.325 -2.141
O6 -0.668 7.502 -2.403
O7 1.980 4.422 -2.977
N8 -0.112 -0.285 0.926
C9 0.425 -2.977 0.603
C10 1.040 -4.204 3.128
C11 3.263 -2.981 4.477
O12 2.658 -0.586 5.504
H13 -4.510 1.893 -4.614
H14 -2.975 -0.261 -6.657
H15 -1.433 2.587 -5.835
H16 -1.329 4.155 1.352
H17 -3.576 4.149 -1.136
H18 -1.169 -3.924 -0.303
H19 2.035 -3.161 -0.679
H20 -0.608 -4.129 4.366
H21 1.470 -6.193 2.785
H22 4.865 -2.834 3.170
H23 3.861 -4.155 6.058
H24 1.719 0.286 4.207